Bonds broken and formed, computed (isolated molecules, 298.15 K, bond dissociation enthalpies in kcal/mol, machine-learned potential, ±0.6 kcal/mol)

CCc1cccc(C(=O)NCCO)c1 + water (O) -> hydrogen peroxide (OO) + CCNC(=O)c1cccc(CC)c1
Broken: O-C in CCc1cccc(C(=O)NCCO)c1 96.8, O-H in water (O) 118.6
Formed: O-O in hydrogen peroxide (OO) 50.1, C-H in CCNC(=O)c1cccc(CC)c1 102.2
ΔH = 215.4 - 152.3 = 63.1 kcal/mol

Fc1cccc(OCS)c1 + methane (C) -> COc1cccc(F)c1 + methanethiol (CS)
Broken: O-C in Fc1cccc(OCS)c1 60.7, C-H in methane (C) 104.7
Formed: O-C in COc1cccc(F)c1 66.0, C-H in methanethiol (CS) 94.8
ΔH = 165.4 - 160.8 = 4.6 kcal/mol

CC(C)(CC(N)=O)CC(=O)Nc1cscn1 + hydrogen ([H][H]) -> CC(=O)Nc1cscn1 + CC(C)CC(N)=O
Broken: C-C in CC(C)(CC(N)=O)CC(=O)Nc1cscn1 87.3, H-H in hydrogen ([H][H]) 104.1
Formed: C-H in CC(=O)Nc1cscn1 97.9, C-H in CC(C)CC(N)=O 97.2
ΔH = 191.4 - 195.1 = -3.7 kcal/mol